Bond lengths and angles, calculated (isolated molecules, atoms numbered as in the SMILES, hydrogens last):

O=C(NCC1SCCCS1)c1cc(OC(F)(F)F)c(Br)cc1Br

bond,length (Å)
O1=C2,1.220
C2-N3,1.350
N3-C4,1.443
C4-C5,1.536
C5-S6,1.807
S6-C7,1.808
C7-C8,1.521
C8-C9,1.521
C9-S10,1.810
C2-C11,1.504
C11:C12,1.395
C12:C13,1.382
C13-O14,1.387
O14-C15,1.354
C15-F16,1.330
C15-F17,1.333
C15-F18,1.316
C13:C19,1.392
C19-Br20,1.874
C19:C21,1.387
C21:C22,1.391
C22-Br23,1.893
S10-C5,1.810
C22:C11,1.394
N3-H24,1.005
C4-H25,1.087
C4-H26,1.090
C5-H27,1.092
C7-H28,1.089
C7-H29,1.091
C8-H30,1.093
C8-H31,1.090
C9-H32,1.091
C9-H33,1.089
C12-H34,1.080
C21-H35,1.079

angle,value (degrees)
O1-C2-N3,123.6
O1-C2-C11,119.8
N3-C2-C11,116.6
C2-N3-C4,121.5
N3-C4-C5,113.0
C4-C5-S6,114.5
C4-C5-S10,110.5
S6-C5-S10,114.0
C5-S6-C7,100.5
S6-C7-C8,113.7
C7-C8-C9,112.8
C8-C9-S10,114.0
C9-S10-C5,100.3
C2-C11-C12,114.6

C[C@H]1CCC[C@H](O[C@@H](Oc2nnc([N+](=O)[O-])[nH]2)N(C)C)O1

bond,length (Å)
C1-C2,1.508
C2-C3,1.517
C3-C4,1.523
C4-C5,1.523
C5-C6,1.515
C6-O7,1.432
O7-C8,1.386
C8-O9,1.466
O9-C10,1.318
C10:N11,1.314
N11:N12,1.382
N12:C13,1.294
C13-N14,1.438
N14=O15,1.213
N14-O16,1.231
C13:N17,1.359
C8-N18,1.406
N18-C19,1.452
N18-C20,1.455
C6-O21,1.394
O21-C2,1.443
N17:C10,1.356
C1-H22,1.090
C1-H23,1.088
C1-H24,1.089
C2-H25,1.092
C3-H26,1.091
C3-H27,1.094
C4-H28,1.092
C4-H29,1.090
C5-H30,1.092
C5-H31,1.090
C6-H32,1.090
C8-H33,1.089
N17-H34,1.005
C19-H35,1.088
C19-H36,1.096
C19-H37,1.088
C20-H38,1.095
C20-H39,1.086
C20-H40,1.088

angle,value (degrees)
C1-C2-C3,113.3
C1-C2-O21,105.9
C3-C2-O21,110.4
C2-C3-C4,110.3
C3-C4-C5,109.2
C4-C5-C6,111.1
C5-C6-O7,106.4
C5-C6-O21,113.3
O7-C6-O21,111.6
C6-O7-C8,113.4
O7-C8-O9,103.8
O7-C8-N18,113.1
O9-C8-N18,109.4
C8-O9-C10,115.6

C[C@H]1CCC[C@@H](O[C@H](Oc2nnc([N+](=O)[O-])[nH]2)N(C)C)O1

bond,length (Å)
C1-C2,1.508
C2-C3,1.519
C3-C4,1.525
C4-C5,1.525
C5-C6,1.507
C6-O7,1.397
O7-C8,1.401
C8-O9,1.433
O9-C10,1.331
C10:N11,1.314
N11:N12,1.376
N12:C13,1.298
C13-N14,1.436
N14=O15,1.231
N14-O16,1.213
C13:N17,1.358
C8-N18,1.408
N18-C19,1.459
N18-C20,1.456
C6-O21,1.420
O21-C2,1.437
N17:C10,1.357
C1-H22,1.089
C1-H23,1.088
C1-H24,1.089
C2-H25,1.098
C3-H26,1.091
C3-H27,1.093
C4-H28,1.089
C4-H29,1.094
C5-H30,1.091
C5-H31,1.090
C6-H32,1.098
C8-H33,1.093
N17-H34,1.020
C19-H35,1.094
C19-H36,1.088
C19-H37,1.086
C20-H38,1.089
C20-H39,1.095
C20-H40,1.088

angle,value (degrees)
C1-C2-C3,113.5
C1-C2-O21,107.1
C3-C2-O21,109.3
C2-C3-C4,110.7
C3-C4-C5,110.3
C4-C5-C6,109.5
C5-C6-O7,109.0
C5-C6-O21,111.1
O7-C6-O21,106.2
C6-O7-C8,113.5
O7-C8-O9,105.6
O7-C8-N18,111.7
O9-C8-N18,110.5
C8-O9-C10,116.9

C/C=C/CC(=O)O

bond,length (Å)
C1-C2,1.495
C2=C3,1.332
C3-C4,1.494
C4-C5,1.506
C5=O6,1.202
C5-O7,1.351
C1-H8,1.091
C1-H9,1.088
C1-H10,1.090
C2-H11,1.086
C3-H12,1.084
C4-H13,1.094
C4-H14,1.089
O7-H15,0.965

angle,value (degrees)
C1-C2-C3,124.4
C2-C3-C4,123.5
C3-C4-C5,112.9
C4-C5-O6,126.2
C4-C5-O7,111.2
O6-C5-O7,122.6

C/C=C\CC(=O)O

bond,length (Å)
C1-C2,1.496
C2=C3,1.335
C3-C4,1.496
C4-C5,1.506
C5=O6,1.202
C5-O7,1.351
C1-H8,1.087
C1-H9,1.091
C1-H10,1.090
C2-H11,1.084
C3-H12,1.082
C4-H13,1.087
C4-H14,1.095
O7-H15,0.965

angle,value (degrees)
C1-C2-C3,127.4
C2-C3-C4,126.0
C3-C4-C5,112.5
C4-C5-O6,126.4
C4-C5-O7,111.1
O6-C5-O7,122.5

O=C(Cc1cccs1)O/N=C\B(O)O

bond,length (Å)
O1=C2,1.191
C2-C3,1.517
C3-C4,1.496
C4:C5,1.368
C5:C6,1.423
C6:C7,1.364
C7:S8,1.713
C2-O9,1.368
O9-N10,1.428
N10=C11,1.279
C11-B12,1.585
B12-O13,1.350
B12-O14,1.358
S8:C4,1.721
C3-H15,1.088
C3-H16,1.091
C5-H17,1.080
C6-H18,1.078
C7-H19,1.076
C11-H20,1.086
O13-H21,0.963
O14-H22,0.960

angle,value (degrees)
O1-C2-C3,125.3
O1-C2-O9,125.3
C3-C2-O9,109.3
C2-C3-C4,115.1
C3-C4-C5,128.0
C3-C4-S8,121.2
C5-C4-S8,110.8
C4-C5-C6,113.0
C5-C6-C7,112.3
C6-C7-S8,111.7
C7-S8-C4,92.2
C2-O9-N10,112.7
O9-N10-C11,109.7
N10-C11-B12,130.9